Proton affinities, computed (isolated molecules, 298.15 K, from a machine-learned potential, ±0.02 eV)

C=CC1CCN(F)C1:

ion formed	atom	proton affinity (eV)
C=CC1CC[NH+](F)C1	N	9.060

CSc1cccc(NCCl)c1:

ion formed	atom	proton affinity (eV)
CSc1cccc([NH2+]CCl)c1	N	9.088
C[SH+]c1cccc(NCCl)c1	S	8.854

BrCNCC1CC1:

ion formed	atom	proton affinity (eV)
BrC[NH2+]CC1CC1	N	9.240

CSC1CCC(Cc2ccccc2)CC1:

ion formed	atom	proton affinity (eV)
C[SH+]C1CCC(Cc2ccccc2)CC1	S	9.002

ClCc1nccnn1:

ion formed	atom	proton affinity (eV)
ClCc1nccn[nH+]1	N	9.179
ClCc1ncc[nH+]n1	N	8.880
ClCc1nncc[nH+]1	N	8.762

O=C(O)CCC=C=Cc1ccc([N+](=O)[O-])cc1:

ion formed	atom	proton affinity (eV)
O=[N+]([O-])c1ccc(C=C=CCCC(O)=[OH+])cc1	O	8.474

NCc1ccnc([N+](=O)[O-])c1:

ion formed	atom	proton affinity (eV)
NCc1cc[nH+]c([N+](=O)[O-])c1	N	9.353
[NH3+]Cc1ccnc([N+](=O)[O-])c1	N	8.924